**Heats of reaction, calculated (isolated molecules, 298.15 K, ±0.03 eV)**

{"reaction": "OCN1CCC(Br)C1 = OCN1C=CCC1 + Br", "type": "loss of hydrogen bromide", "reaction_enthalpy_ev": 0.561}
{"reaction": "OCN1CCC(Br)C1 + ClCl = OCN1CC(Br)CC1Cl + Cl", "type": "chlorination of a saturated carbon", "reaction_enthalpy_ev": -1.573}
{"reaction": "OCN1CCC(Br)C1 + ClCl = OCN1CC(Cl)C(Br)C1 + Cl", "type": "chlorination of a saturated carbon", "reaction_enthalpy_ev": -1.243}
{"reaction": "OCN1CCC(Br)C1 = OCN1CC=CC1 + Br", "type": "loss of hydrogen bromide", "reaction_enthalpy_ev": 0.718}
{"reaction": "CSCOCOC(F)(F)F + ClCl = CSCOC(Cl)OC(F)(F)F + Cl", "type": "chlorination of a saturated carbon", "reaction_enthalpy_ev": -1.220}
{"reaction": "CSCOCOC(F)(F)F + OO = CS(=O)COCOC(F)(F)F + O", "type": "oxidation of the sulfur atom with hydrogen peroxide", "reaction_enthalpy_ev": -2.109}
{"reaction": "CSCOCOC(F)(F)F + ClCl = FC(F)(F)OCOCSCCl + Cl", "type": "chlorination of a saturated carbon", "reaction_enthalpy_ev": -1.144}
{"reaction": "N#Cc1ccc(C(Cl)CCC2CC2)cc1 + O = NC(=O)c1ccc(C(Cl)CCC2CC2)cc1", "type": "addition of water to the C≡N bond", "reaction_enthalpy_ev": -0.760}
{"reaction": "N#Cc1ccc(C(Cl)CCC2CC2)cc1 + ClCl = N#Cc1ccc(C(Cl)CCC2CC2Cl)cc1 + Cl", "type": "chlorination of a saturated carbon", "reaction_enthalpy_ev": -1.222}
{"reaction": "N#Cc1ccc(C(Cl)CCC2CC2)cc1 + C = CC1CC1 + CCC(Cl)c1ccc(C#N)cc1", "type": "exchange of groups with methane", "reaction_enthalpy_ev": 0.153}
{"reaction": "N#Cc1ccc(C(Cl)CCC2CC2)cc1 + C = C#N + Cc1ccc(C(Cl)CCC2CC2)cc1", "type": "exchange of groups with methane", "reaction_enthalpy_ev": 0.379}
{"reaction": "COC(=O)COc1cccc(C(=O)OC)c1 + O = CO + COC(=O)c1cccc(OCC(=O)O)c1", "type": "hydrolysis of the C(=O)-O bond", "reaction_enthalpy_ev": 0.230}
{"reaction": "COC(=O)COc1cccc(C(=O)OC)c1 + C = COC(=O)COc1cccc(C)c1 + COC=O", "type": "exchange of groups with methane", "reaction_enthalpy_ev": 0.442}
{"reaction": "COC(=O)COc1cccc(C(=O)OC)c1 + O[N+](=O)[O-] = COC(=O)COc1ccc([N+](=O)[O-])c(C(=O)OC)c1 + O", "type": "nitration of the aromatic ring with nitric acid", "reaction_enthalpy_ev": -1.038}
{"reaction": "COC(=O)COc1cccc(C(=O)OC)c1 + C = CCOc1cccc(C(=O)OC)c1 + COC=O", "type": "exchange of groups with methane", "reaction_enthalpy_ev": 0.204}
{"reaction": "Nc1nc(=O)[nH]cc1Br + O[N+](=O)[O-] = Nc1nc(=O)[nH]c([N+](=O)[O-])c1Br + O", "type": "nitration of the aromatic ring with nitric acid", "reaction_enthalpy_ev": -0.856}
{"reaction": "Nc1nc(=O)[nH]cc1Br + Cl = Nc1nc(=O)[nH]cc1Cl + Br", "type": "exchange of bromine for chlorine", "reaction_enthalpy_ev": 0.066}
{"reaction": "Nc1nc(=O)[nH]cc1Br + ClCl = Nc1nc(=O)[nH]c(Cl)c1Br + Cl", "type": "chlorination of the aromatic ring", "reaction_enthalpy_ev": -1.168}
{"reaction": "NC(O)CC1CO1 + C = CC(N)O + CC1CO1", "type": "exchange of groups with methane", "reaction_enthalpy_ev": 0.167}
{"reaction": "NC(O)CC1CO1 + ClCl = NC(O)CC1(Cl)CO1 + Cl", "type": "chlorination of a saturated carbon", "reaction_enthalpy_ev": -1.320}
{"reaction": "NC(O)CC1CO1 + O = NC(O)CC(O)CO", "type": "opening of the epoxide with water", "reaction_enthalpy_ev": -0.913}
{"reaction": "NC(O)CC1CO1 + C = CCC1CO1 + NCO", "type": "exchange of groups with methane", "reaction_enthalpy_ev": 0.366}